## Conformers (calculated, isolated molecules, atoms numbered as in the SMILES, hydrogens last, from a machine-learned potential, ±0.4 kJ/mol)

### CC[C@@H]1[C@@H](O)[C@H]1/N=N/[C@H]1CCCC[C@@H]1C#CN1CCC1

conformer: shape | ΔE (kJ/mol)
1: C1-C2-C3-C4 150°; C3-C4-O5-H28 43°; C4-C6-N7-N8 33°; N7-N8-C9-C10 100°; N8 on C9 axial; C15 on C14 axial; hydrogen bond O5-H···N8 1.89 Å | 0.00
2: C1-C2-C3-C4 -86°; C3-C4-O5-H28 42°; C4-C6-N7-N8 36°; N7-N8-C9-C10 113°; N8 on C9 axial; C15 on C14 axial; hydrogen bond O5-H···N8 1.90 Å | 1.06
3: C1-C2-C3-C4 149°; C3-C4-O5-H28 59°; C4-C6-N7-N8 -155°; N7-N8-C9-C10 115°; N8 on C9 axial; C15 on C14 axial; hydrogen bond O5-H···N7 2.21 Å | 2.83
4: C1-C2-C3-C4 149°; C3-C4-O5-H28 60°; C4-C6-N7-N8 -156°; N7-N8-C9-C10 115°; N8 on C9 axial; C15 on C14 axial; hydrogen bond O5-H···N7 2.20 Å | 2.90
5: C1-C2-C3-C4 -87°; C3-C4-O5-H28 60°; C4-C6-N7-N8 -154°; N7-N8-C9-C10 115°; N8 on C9 axial; C15 on C14 axial; hydrogen bond O5-H···N7 2.21 Å | 4.11

### O=[N+]([O-])c1ccc(S(=O)(=O)Nc2ccoc2)nc1

1: O1-N2-C4-C5 0°; C6-C7-S8-O9 117°; C7-S8-N11-C12 58°; S8-N11-C12-C13 -115° | 0.00
2: O1-N2-C4-C5 179°; C6-C7-S8-O9 116°; C7-S8-N11-C12 60°; S8-N11-C12-C13 68° | 0.04
3: O1-N2-C4-C5 -2°; C6-C7-S8-O9 -19°; C7-S8-N11-C12 56°; S8-N11-C12-C13 -117° | 0.05

### FC(F)(F)O[C@@H]1CC[C@@H](C#Cc2cccc(Br)c2)CCO1

1: F1-C2-O5-C6 171°; C2-O5-C6-C7 -161° | 0.00
2: F1-C2-O5-C6 -179°; C2-O5-C6-C7 -150° | 0.06
3: F1-C2-O5-C6 -69°; C2-O5-C6-C7 -160° | 15.87
4: F1-C2-O5-C6 177°; C2-O5-C6-C7 -154° | 16.33
5: F1-C2-O5-C6 66°; C2-O5-C6-C7 -149° | 16.35

### O=C(O)C[C@@]12NCN[C@@]1(/C=N/O)CCCS2

1: O1-C2-O3-H17 -175°; O1-C2-C4-C5 139°; C2-C4-C5-N6 65°; N8-C9-C10-N11 1°; C10-N11-O12-H25 -179°; C4 on C5 axial; N6 on C5 equatorial; N8 on C9 equatorial; C10 on C9 axial; hydrogen bond O3-H···N6 1.80 Å | 0.00
2: O1-C2-O3-H17 1°; O1-C2-C4-C5 -53°; C2-C4-C5-N6 65°; N8-C9-C10-N11 38°; C10-N11-O12-H25 179°; C4 on C5 axial; N6 on C5 equatorial; N8 on C9 equatorial; C10 on C9 axial; hydrogen bond N6-H···O1 2.14 Å | 4.34
3: O1-C2-O3-H17 -175°; O1-C2-C4-C5 137°; C2-C4-C5-N6 65°; N8-C9-C10-N11 -82°; C10-N11-O12-H25 177°; C4 on C5 axial; N6 on C5 equatorial; N8 on C9 equatorial; C10 on C9 axial; hydrogen bond O3-H···N6 1.78 Å; hydrogen bond N6-H···N11 2.16 Å | 6.92
4: O1-C2-O3-H17 -3°; O1-C2-C4-C5 123°; C2-C4-C5-N6 76°; N8-C9-C10-N11 61°; C10-N11-O12-H25 180°; C4 on C5 axial; N6 on C5 equatorial; N8 on C9 equatorial; C10 on C9 axial | 10.30
5: O1-C2-O3-H17 -5°; O1-C2-C4-C5 73°; C2-C4-C5-N6 -53°; N8-C9-C10-N11 52°; C10-N11-O12-H25 180°; C4 on C5 axial; N6 on C5 equatorial; N8 on C9 equatorial; C10 on C9 axial | 11.85